Calculated enthalpies of homolysis (gas phase, 298.15 K, from a machine-learned potential, ±2 kJ/mol)

C=CC1CC1c1ccc(C(F)(F)F)cc1

bond	radicals formed	enthalpy of homolysis (kJ/mol)
C-C	[CH]=C + FC(F)(F)c1ccc(C2[CH]C2)cc1	458.2
C-C	C=CC1[CH]C1 + FC(F)(F)c1cc[c]cc1	470.3
C-C	C=CC1CC1c1cc[c]cc1 + F[C](F)F	464.4
C-F	C=CC1CC1c1ccc([C](F)F)cc1 + [F]	500.4
C-H	[CH]=CC1CC1c1ccc(C(F)(F)F)cc1 + [H]	468.6
C-H	C=[C]C1CC1c1ccc(C(F)(F)F)cc1 + [H]	447.8
C-H	C=C[C]1CC1c1ccc(C(F)(F)F)cc1 + [H]	397.1
C-H	C=CC1[CH]C1c1ccc(C(F)(F)F)cc1 + [H]	453.2
C-H	C=CC1C[C]1c1ccc(C(F)(F)F)cc1 + [H]	404.6
C-H	C=CC1CC1c1[c]cc(C(F)(F)F)cc1 + [H]	472.2
C-H	C=CC1CC1c1c[c]c(C(F)(F)F)cc1 + [H]	476.8

C=CC1CC1c1ccc(C)cc1

bond	radicals formed	enthalpy of homolysis (kJ/mol)
C-C	[CH]=C + Cc1ccc(C2[CH]C2)cc1	457.5
C-C	C=CC1[CH]C1 + Cc1cc[c]cc1	467.4
C-C	C=CC1CC1c1cc[c]cc1 + [CH3]	431.1
C-H	[CH]=CC1CC1c1ccc(C)cc1 + [H]	467.9
C-H	C=[C]C1CC1c1ccc(C)cc1 + [H]	444.9
C-H	C=C[C]1CC1c1ccc(C)cc1 + [H]	397.3
C-H	C=CC1[CH]C1c1ccc(C)cc1 + [H]	451.5
C-H	C=CC1C[C]1c1ccc(C)cc1 + [H]	403.2
C-H	C=CC1CC1c1[c]cc(C)cc1 + [H]	471.9
C-H	C=CC1CC1c1c[c]c(C)cc1 + [H]	470.0
C-H	[CH2]c1ccc(C2CC2C=C)cc1 + [H]	373.2